A distorted molecule, calculated positions (Å) and forces (eV/Å, ±0.009). Atoms in the order of the SMILES, hydrogens last

COC1=C[C@H](C(C)C)C1:

Energy above the relaxed shape: 0.984 eV

atom x y z Fx Fy Fz
C1 0.916 -3.389 1.120 2.598 -3.499 0.412
O2 -0.077 -2.560 1.508 -0.340 -1.150 2.696
C3 -0.165 -1.521 0.773 -3.068 2.089 1.336
C4 0.298 -1.131 -0.366 0.702 2.524 -2.701
C5 -0.578 0.123 -0.413 1.035 1.089 3.149
C6 0.050 1.554 -0.232 2.736 -2.425 -2.192
C7 -0.926 2.636 -0.116 -1.250 -0.310 2.906
C8 0.922 1.790 -1.559 -0.015 0.730 1.861
C9 -1.159 -0.376 1.017 0.107 -0.498 -1.237
H10 1.029 -4.267 1.838 -0.449 1.272 -0.656
H11 1.935 -2.961 1.046 -0.631 0.416 0.144
H12 0.708 -3.843 0.163 -0.191 -0.052 -0.566
H13 1.020 -1.408 -1.085 0.623 -0.673 -0.360
H14 -1.273 0.148 -1.200 -1.140 -0.025 -1.051
H15 0.769 1.538 0.636 -0.777 -0.062 -0.693
H16 -1.633 2.662 -0.903 -0.533 0.213 -0.990
H17 -0.386 3.541 0.013 0.144 1.107 -0.218
H18 -1.518 2.501 0.846 0.475 0.201 -1.044
H19 1.640 0.994 -1.720 0.298 -0.030 0.228
H20 0.262 1.755 -2.397 -0.539 0.266 -0.651
H21 1.441 2.785 -1.509 -0.410 -0.933 -0.197
H22 -0.917 0.302 1.851 -0.140 -0.327 -0.338
H23 -2.238 -0.647 1.006 0.767 0.077 0.162